# Computed enthalpies of isomers (isolated molecules, 298.15 K)

## C8H14FN (±0.2 kcal/mol)

isomer: relative enthalpy (kcal/mol)
- C=C[C@H](N/C=C\F)C(C)C: 0.0
- C=C[C@H](N/C=C/F)C(C)C: 2.8

## C9H15NO2 (±0.5 kcal/mol)

- CC(C)N1CC[C@H](C=O)CC1=O: 0.0
- O=C1C[C@H](C2CC2)CCN1CO: 14.0
- CO[C@H]1CCN(C2CC2)C(=O)C1: 29.6

## C14H25N (±0.2 kcal/mol)

- C1CC[C@H]2CC[C@H]3CNCCC[C@@]23CC1: 0.6
- C1CC[C@H]2CC[C@@H]3CNCCC[C@@]23CC1: 3.5
- C1CC[C@H]2CC[C@@H]3CNCCC[C@]23CC1: 0.0
- C1CC[C@H]2CC[C@H]3CNCCC[C@]23CC1: 1.2

## C5H5F3O2 (±0.2 kcal/mol)

- O=CCO/C=C\C(F)(F)F: 4.4
- O=CCO/C=C/C(F)(F)F: 0.0